Vibrations (computed, gas phase, harmonic)

CO/C(CCN)=N/CN(C)C, C7H17N3O:

Vibrational wavenumbers, cm⁻¹: 20, 58, 83, 95, 119, 151, 194, 212, 232, 246, 259, 270, 288, 319, 408, 432, 443, 467, 552, 604, 700, 815, 861, 867, 899, 946, 1002, 1021, 1068, 1073, 1089, 1104, 1119, 1121, 1171, 1185, 1192, 1214, 1221, 1225, 1306, 1329, 1350, 1364, 1377, 1398, 1427, 1436, 1463, 1476, 1482, 1486, 1489, 1496, 1501, 1510, 1512, 1520, 1526, 1661, 1734, 2973, 2981, 3014, 3017, 3051, 3070, 3071, 3073, 3078, 3090, 3113, 3116, 3126, 3135, 3163, 3492, 3582
Zero-point energy: 660.0 kJ/mol
Entropy at 298.15 K (vibrations below 60 cm^-1 counted as 60): 478.6 J/(mol K)
Rotational constants (GHz): 1.406, 0.689, 0.558

CO/C(CCN)=N\CN(C)C, C7H17N3O:

Vibrational wavenumbers, cm⁻¹: 27, 43, 81, 96, 102, 157, 201, 202, 231, 243, 262, 270, 304, 328, 396, 428, 436, 521, 576, 585, 603, 809, 872, 882, 903, 946, 1011, 1032, 1073, 1076, 1081, 1118, 1125, 1140, 1162, 1178, 1192, 1206, 1210, 1249, 1261, 1327, 1358, 1363, 1385, 1407, 1436, 1437, 1461, 1461, 1481, 1486, 1487, 1499, 1505, 1511, 1513, 1514, 1525, 1650, 1739, 2966, 2978, 3012, 3026, 3034, 3046, 3072, 3073, 3074, 3079, 3085, 3114, 3117, 3121, 3158, 3502, 3589
Zero-point energy: 659.2 kJ/mol
Entropy at 298.15 K (vibrations below 60 cm^-1 counted as 60): 479.8 J/(mol K)
Rotational constants (GHz): 1.310, 0.710, 0.527

NCSC(=O)CS, C3H7NOS2:

Vibrational wavenumbers, cm⁻¹: 30, 68, 119, 185, 218, 256, 308, 375, 404, 506, 581, 648, 708, 739, 819, 839, 858, 1005, 1083, 1139, 1167, 1205, 1285, 1313, 1394, 1464, 1468, 1665, 1724, 2707, 3078, 3088, 3143, 3154, 3523, 3613
Zero-point energy: 274.4 kJ/mol
Entropy at 298.15 K (vibrations below 60 cm^-1 counted as 60): 392.9 J/(mol K)
Rotational constants (GHz): 3.431, 0.945, 0.878

O=C(O)CC1=C[C@@H](Cl)C1, C6H7ClO2:

Vibrational wavenumbers, cm⁻¹: 35, 48, 78, 143, 251, 326, 358, 424, 448, 522, 629, 639, 656, 757, 850, 889, 907, 946, 966, 1012, 1029, 1116, 1156, 1188, 1207, 1230, 1240, 1264, 1308, 1336, 1410, 1453, 1480, 1688, 1821, 3046, 3074, 3100, 3123, 3137, 3215, 3773
Zero-point energy: 318.7 kJ/mol
Entropy at 298.15 K (vibrations below 60 cm^-1 counted as 60): 398.8 J/(mol K)
Rotational constants (GHz): 5.160, 0.547, 0.525

C=CO[C@@H](/C=C\c1ccccc1)SC, C12H14OS:

Vibrational wavenumbers, cm⁻¹: 30, 50, 58, 82, 95, 140, 160, 169, 188, 223, 247, 308, 383, 411, 415, 447, 514, 547, 610, 627, 666, 697, 702, 715, 738, 778, 814, 828, 838, 867, 945, 955, 978, 980, 988, 995, 997, 1011, 1015, 1019, 1051, 1098, 1108, 1174, 1203, 1211, 1224, 1250, 1284, 1330, 1335, 1353, 1360, 1363, 1439, 1449, 1478, 1482, 1495, 1533, 1624, 1651, 1679, 1696, 3050, 3066, 3144, 3150, 3151, 3175, 3180, 3181, 3182, 3190, 3198, 3208, 3209, 3273
Zero-point energy: 600.9 kJ/mol
Entropy at 298.15 K (vibrations below 60 cm^-1 counted as 60): 501.5 J/(mol K)
Rotational constants (GHz): 1.017, 0.342, 0.326